Torsional energies of O=C=Cc1ccc(F)cc1 (calculated, gas phase, the rest relaxed at each angle, atoms numbered as in the SMILES, hydrogens last, ±0.1 kcal/mol):

{"c2_c3_c4_c5_angle_degrees": 0, "relative_energy_kcal_per_mol": 0.0}
{"c2_c3_c4_c5_angle_degrees": 30, "relative_energy_kcal_per_mol": 0.5}
{"c2_c3_c4_c5_angle_degrees": 60, "relative_energy_kcal_per_mol": 1.9}
{"c2_c3_c4_c5_angle_degrees": 90, "relative_energy_kcal_per_mol": 2.9}
{"c2_c3_c4_c5_angle_degrees": 120, "relative_energy_kcal_per_mol": 2.0}
{"c2_c3_c4_c5_angle_degrees": 150, "relative_energy_kcal_per_mol": 0.5}
{"c2_c3_c4_c5_angle_degrees": 180, "relative_energy_kcal_per_mol": 0.0}
{"c2_c3_c4_c5_angle_degrees": 210, "relative_energy_kcal_per_mol": 0.5}
{"c2_c3_c4_c5_angle_degrees": 240, "relative_energy_kcal_per_mol": 2.0}
{"c2_c3_c4_c5_angle_degrees": 270, "relative_energy_kcal_per_mol": 2.9}
{"c2_c3_c4_c5_angle_degrees": 300, "relative_energy_kcal_per_mol": 1.9}
{"c2_c3_c4_c5_angle_degrees": 330, "relative_energy_kcal_per_mol": 0.5}